# Bond lengths and angles, computed (gas phase, atoms numbered as in the SMILES, hydrogens last)

## CC(C)CC(=O)/N=C/C(F)F

| bond | length (Å) |
| --- | --- |
| C1-C2 | 1.523 |
| C2-C3 | 1.524 |
| C2-C4 | 1.522 |
| C4-C5 | 1.504 |
| C5=O6 | 1.205 |
| C5-N7 | 1.426 |
| N7=C8 | 1.266 |
| C8-C9 | 1.499 |
| C9-F10 | 1.354 |
| C9-F11 | 1.357 |
| C1-H12 | 1.089 |
| C1-H13 | 1.092 |
| C1-H14 | 1.090 |
| C2-H15 | 1.092 |
| C3-H16 | 1.089 |
| C3-H17 | 1.089 |
| C3-H18 | 1.092 |
| C4-H19 | 1.094 |
| C4-H20 | 1.094 |
| C8-H21 | 1.091 |
| C9-H22 | 1.087 |

| angle | value (degrees) |
| --- | --- |
| C1-C2-C3 | 110.7 |
| C1-C2-C4 | 109.8 |
| C3-C2-C4 | 111.0 |
| C2-C4-C5 | 114.1 |
| C4-C5-O6 | 125.4 |
| C4-C5-N7 | 112.9 |
| O6-C5-N7 | 121.5 |
| C5-N7-C8 | 116.5 |
| N7-C8-C9 | 119.2 |
| C8-C9-F10 | 109.1 |
| C8-C9-F11 | 109.0 |
| F10-C9-F11 | 107.2 |

## O=[N+]([O-])[C@H]1CO[C@H]2C[C@@H](CCO)O[C@H]2C1

| bond | length (Å) |
| --- | --- |
| O1=N2 | 1.218 |
| N2-O3 | 1.221 |
| N2-C4 | 1.513 |
| C4-C5 | 1.539 |
| C5-O6 | 1.414 |
| O6-C7 | 1.422 |
| C7-C8 | 1.538 |
| C8-C9 | 1.531 |
| C9-C10 | 1.511 |
| C10-C11 | 1.523 |
| C11-O12 | 1.412 |
| C9-O13 | 1.433 |
| O13-C14 | 1.422 |
| C14-C15 | 1.509 |
| C15-C4 | 1.519 |
| C14-C7 | 1.537 |
| C4-H16 | 1.089 |
| C5-H17 | 1.085 |
| C5-H18 | 1.091 |
| C7-H19 | 1.087 |
| C8-H20 | 1.088 |
| C8-H21 | 1.090 |
| C9-H22 | 1.098 |
| C10-H23 | 1.093 |
| C10-H24 | 1.093 |
| C11-H25 | 1.088 |
| C11-H26 | 1.097 |
| O12-H27 | 0.962 |
| C14-H28 | 1.095 |
| C15-H29 | 1.086 |
| C15-H30 | 1.090 |

| angle | value (degrees) |
| --- | --- |
| O1-N2-O3 | 125.1 |
| O1-N2-C4 | 119.3 |
| O3-N2-C4 | 115.5 |
| N2-C4-C5 | 108.7 |
| N2-C4-C15 | 112.2 |
| C5-C4-C15 | 111.8 |
| C4-C5-O6 | 109.8 |
| C5-O6-C7 | 112.8 |
| O6-C7-C8 | 113.4 |
| O6-C7-C14 | 111.6 |
| C8-C7-C14 | 103.5 |
| C7-C8-C9 | 104.6 |
| C8-C9-C10 | 115.8 |
| C8-C9-O13 | 104.4 |

## O=[N+]([O-])[C@H]1CO[C@H]2C[C@@H](CCO)O[C@@H]2C1

| bond | length (Å) |
| --- | --- |
| O1=N2 | 1.219 |
| N2-O3 | 1.220 |
| N2-C4 | 1.518 |
| C4-C5 | 1.531 |
| C5-O6 | 1.416 |
| O6-C7 | 1.409 |
| C7-C8 | 1.511 |
| C8-C9 | 1.545 |
| C9-C10 | 1.516 |
| C10-C11 | 1.521 |
| C11-O12 | 1.414 |
| C9-O13 | 1.461 |
| O13-C14 | 1.415 |
| C14-C15 | 1.507 |
| C15-C4 | 1.528 |
| C14-C7 | 1.511 |
| C4-H16 | 1.089 |
| C5-H17 | 1.096 |
| C5-H18 | 1.085 |
| C7-H19 | 1.099 |
| C8-H20 | 1.087 |
| C8-H21 | 1.091 |
| C9-H22 | 1.091 |
| C10-H23 | 1.093 |
| C10-H24 | 1.094 |
| C11-H25 | 1.097 |
| C11-H26 | 1.089 |
| O12-H27 | 0.963 |
| C14-H28 | 1.095 |
| C15-H29 | 1.092 |
| C15-H30 | 1.087 |

| angle | value (degrees) |
| --- | --- |
| O1-N2-O3 | 125.2 |
| O1-N2-C4 | 119.0 |
| O3-N2-C4 | 115.8 |
| N2-C4-C5 | 108.5 |
| N2-C4-C15 | 111.8 |
| C5-C4-C15 | 113.6 |
| C4-C5-O6 | 113.4 |
| C5-O6-C7 | 108.5 |
| O6-C7-C8 | 116.6 |
| O6-C7-C14 | 110.8 |
| C8-C7-C14 | 100.8 |
| C7-C8-C9 | 101.4 |
| C8-C9-C10 | 113.8 |
| C8-C9-O13 | 106.4 |

## C[S@](=O)C[C@H](Cc1ccccc1)C(=O)O

| bond | length (Å) |
| --- | --- |
| C1-S2 | 1.790 |
| S2=O3 | 1.499 |
| S2-C4 | 1.811 |
| C4-C5 | 1.537 |
| C5-C6 | 1.533 |
| C6-C7 | 1.504 |
| C7:C8 | 1.397 |
| C8:C9 | 1.389 |
| C9:C10 | 1.392 |
| C10:C11 | 1.389 |
| C11:C12 | 1.393 |
| C5-C13 | 1.527 |
| C13=O14 | 1.203 |
| C13-O15 | 1.332 |
| C12:C7 | 1.394 |
| C1-H16 | 1.087 |
| C1-H17 | 1.087 |
| C1-H18 | 1.089 |
| C4-H19 | 1.091 |
| C4-H20 | 1.090 |
| C5-H21 | 1.094 |
| C6-H22 | 1.090 |
| C6-H23 | 1.089 |
| C8-H24 | 1.083 |
| C9-H25 | 1.081 |
| C10-H26 | 1.081 |
| C11-H27 | 1.081 |
| C12-H28 | 1.083 |
| O15-H29 | 0.984 |

| angle | value (degrees) |
| --- | --- |
| C1-S2-O3 | 105.9 |
| C1-S2-C4 | 98.1 |
| O3-S2-C4 | 105.8 |
| S2-C4-C5 | 113.3 |
| C4-C5-C6 | 111.7 |
| C4-C5-C13 | 109.8 |
| C6-C5-C13 | 110.9 |
| C5-C6-C7 | 111.3 |
| C6-C7-C8 | 120.1 |
| C6-C7-C12 | 121.4 |
| C8-C7-C12 | 118.4 |
| C7-C8-C9 | 120.9 |
| C8-C9-C10 | 120.1 |
| C9-C10-C11 | 119.6 |

## C[S@](=O)C[C@@H](Cc1ccccc1)C(=O)O

| bond | length (Å) |
| --- | --- |
| C1-S2 | 1.795 |
| S2=O3 | 1.501 |
| S2-C4 | 1.829 |
| C4-C5 | 1.530 |
| C5-C6 | 1.534 |
| C6-C7 | 1.505 |
| C7:C8 | 1.394 |
| C8:C9 | 1.392 |
| C9:C10 | 1.389 |
| C10:C11 | 1.392 |
| C11:C12 | 1.389 |
| C5-C13 | 1.526 |
| C13=O14 | 1.203 |
| C13-O15 | 1.336 |
| C12:C7 | 1.396 |
| C1-H16 | 1.087 |
| C1-H17 | 1.087 |
| C1-H18 | 1.089 |
| C4-H19 | 1.090 |
| C4-H20 | 1.091 |
| C5-H21 | 1.092 |
| C6-H22 | 1.089 |
| C6-H23 | 1.091 |
| C8-H24 | 1.083 |
| C9-H25 | 1.081 |
| C10-H26 | 1.081 |
| C11-H27 | 1.081 |
| C12-H28 | 1.083 |
| O15-H29 | 0.986 |

| angle | value (degrees) |
| --- | --- |
| C1-S2-O3 | 106.8 |
| C1-S2-C4 | 98.6 |
| O3-S2-C4 | 106.5 |
| S2-C4-C5 | 113.2 |
| C4-C5-C6 | 110.3 |
| C4-C5-C13 | 111.2 |
| C6-C5-C13 | 109.9 |
| C5-C6-C7 | 112.4 |
| C6-C7-C8 | 121.0 |
| C6-C7-C12 | 120.5 |
| C8-C7-C12 | 118.5 |
| C7-C8-C9 | 120.9 |
| C8-C9-C10 | 120.0 |
| C9-C10-C11 | 119.6 |

## NC(=O)n1ncnc1[C@H](O)c1ccccc1

| bond | length (Å) |
| --- | --- |
| N1-C2 | 1.338 |
| C2=O3 | 1.213 |
| C2-N4 | 1.419 |
| N4:N5 | 1.365 |
| N5:C6 | 1.311 |
| C6:N7 | 1.364 |
| N7:C8 | 1.314 |
| C8-C9 | 1.505 |
| C9-O10 | 1.404 |
| C9-C11 | 1.523 |
| C11:C12 | 1.395 |
| C12:C13 | 1.390 |
| C13:C14 | 1.391 |
| C14:C15 | 1.390 |
| C15:C16 | 1.391 |
| C8:N4 | 1.367 |
| C16:C11 | 1.391 |
| N1-H17 | 1.002 |
| N1-H18 | 1.004 |
| C6-H19 | 1.076 |
| C9-H20 | 1.090 |
| O10-H21 | 0.969 |
| C12-H22 | 1.083 |
| C13-H23 | 1.081 |
| C14-H24 | 1.081 |
| C15-H25 | 1.081 |
| C16-H26 | 1.080 |

| angle | value (degrees) |
| --- | --- |
| N1-C2-O3 | 125.9 |
| N1-C2-N4 | 112.7 |
| O3-C2-N4 | 121.3 |
| C2-N4-N5 | 120.2 |
| C2-N4-C8 | 130.1 |
| N5-N4-C8 | 109.6 |
| N4-N5-C6 | 102.4 |
| N5-C6-N7 | 115.2 |
| C6-N7-C8 | 103.7 |
| N7-C8-C9 | 124.0 |
| N7-C8-N4 | 109.2 |
| C9-C8-N4 | 126.8 |
| C8-C9-O10 | 112.3 |
| C8-C9-C11 | 111.1 |